Calculated reaction enthalpies from bond strengths (isolated molecules, 298.15 K, bond dissociation enthalpies in kJ/mol, from a machine-learned potential, ±3 kJ/mol)

CC(=O)Nc1ccccc1CN + hydrogen chloride, Cl -> NCl + CC(=O)Nc1ccccc1C
Broken: N-C in CC(=O)Nc1ccccc1CN 323.6, Cl-H in hydrogen chloride, Cl 431.1
Formed: N-Cl in NCl 256.4, C-H in CC(=O)Nc1ccccc1C 376.3
ΔH = 754.7 - 632.7 = 122.0 kJ/mol

CC(=O)Nc1ccccc1Cc1ccccc1 + chlorine, ClCl -> hydrogen chloride, Cl + CC(=O)Nc1cc(Cl)ccc1Cc1ccccc1
Broken: H-C in CC(=O)Nc1ccccc1Cc1ccccc1 471.7, Cl-Cl in chlorine, ClCl 242.0
Formed: H-Cl in hydrogen chloride, Cl 431.1, C-Cl in CC(=O)Nc1cc(Cl)ccc1Cc1ccccc1 405.5
ΔH = 713.7 - 836.6 = -122.9 kJ/mol